Computed reaction thermochemistry (isolated molecules, 298.15 K, ±3 kJ/mol)

reaction	type	reaction enthalpy (kJ/mol)
CCCNC(=O)Cc1ccccc1 + nitric acid, O[N+](=O)[O-] -> CCCNC(=O)Cc1ccccc1[N+](=O)[O-] + water, O	nitration of the aromatic ring with nitric acid	-124.4
CCCNC(=O)Cc1ccccc1 + methane, C -> propane, CCC + CNC(=O)Cc1ccccc1	exchange of groups with methane	21.1
CCCNC(=O)Cc1ccccc1 + chlorine, ClCl -> CCCNC(=O)Cc1cccc(Cl)c1 + hydrogen chloride, Cl	chlorination of the aromatic ring	-122.5
CCCNC(=O)Cc1ccccc1 + methane, C -> ethane, CC + CCNC(=O)Cc1ccccc1	exchange of groups with methane	12.4
O=Cc1cccc(NC[N+](=O)[O-])c1 + nitric acid, O[N+](=O)[O-] -> O=Cc1cccc(NC[N+](=O)[O-])c1[N+](=O)[O-] + water, O	nitration of the aromatic ring with nitric acid	-100.4
O=Cc1cccc(NC[N+](=O)[O-])c1 + methanol, CO -> COC(O)c1cccc(NC[N+](=O)[O-])c1	addition of methanol to the carbonyl group	-35.6
O=Cc1cccc(NC[N+](=O)[O-])c1 + water, O -> O=[N+]([O-])CNc1cccc(C(O)O)c1	hydration of the carbonyl group	-15.5
O=Cc1cccc(NC[N+](=O)[O-])c1 + hydroxylamine, NO -> O=[N+]([O-])CNc1cccc(C=NO)c1 + water, O	oxime formation	-52.8